**Proton affinities (calculated, gas phase, 298.15 K, machine-learned potential, ±2 kJ/mol)**

C=COC(=O)C[N+](=O)[O-]

ion formed: atom; proton affinity (kJ/mol)
C=COC(=[OH+])C[N+](=O)[O-]: O; 794.0

C#CCC(=O)OCC

C#CCC(=[OH+])OCC: O; 845.9
C#CCC(=O)[OH+]CC: O; 739.6

C#CCC(=O)OCC#N

C#CCC(=[OH+])OCC#N: O; 790.8
C#CCC(=O)OCC#[NH+]: N; 777.0

C#CCC(=O)OCCN

C#CCC(=O)OCC[NH3+]: N; 933.3